Bond dissociation enthalpies (computed, gas phase, 298.15 K, ±0.5 kcal/mol)

CSC1CCCCC1Br:

bond,radicals formed,bond dissociation enthalpy (kcal/mol)
C-H,CSC1CC[CH]CC1Br + [H],99.5
C-H,CSC1C[CH]CCC1Br + [H],99.0
C-H,CSC1[CH]CCCC1Br + [H],98.5
C-H,CSC1CCCC[C]1Br + [H],96.6
C-H,CSC1CCC[CH]C1Br + [H],96.0
C-H,[CH2]SC1CCCCC1Br + [H],93.4
C-H,CS[C]1CCCCC1Br + [H],87.0
C-S,[CH3] + [S]C1CCCCC1Br,73.5
C-Br,CSC1[CH]CCCC1 + [Br],71.3
C-S,C[S] + BrC1[CH]CCCC1,69.0

CSC1CCCCC1C:

bond,radicals formed,bond dissociation enthalpy (kcal/mol)
C-H,[CH2]C1CCCCC1SC + [H],101.6
C-H,CSC1CC[CH]CC1C + [H],99.1
C-H,CSC1CCC[CH]C1C + [H],99.0
C-H,CSC1C[CH]CCC1C + [H],99.0
C-H,CSC1[CH]CCCC1C + [H],98.8
C-H,CSC1CCCC[C]1C + [H],95.8
C-H,[CH2]SC1CCCCC1C + [H],93.0
C-H,CS[C]1CCCCC1C + [H],92.8
C-C,CSC1[CH]CCCC1 + [CH3],88.2
C-S,[CH3] + CC1CCCCC1[S],72.8
C-S,C[S] + CC1[CH]CCCC1,72.0

CSC1CCCCC1C(=O)O:

bond,radicals formed,bond dissociation enthalpy (kcal/mol)
C-O,CSC1CCCCC1[C]=O + [OH],109.5
O-H,CSC1CCCCC1C([O])=O + [H],102.7
C-H,CSC1CCC[CH]C1C(=O)O + [H],100.1
C-H,CSC1CC[CH]CC1C(=O)O + [H],99.2
C-H,CSC1[CH]CCCC1C(=O)O + [H],99.1
C-H,CSC1C[CH]CCC1C(=O)O + [H],99.0
C-H,CS[C]1CCCCC1C(=O)O + [H],94.6
C-H,[CH2]SC1CCCCC1C(=O)O + [H],93.8
C-C,CSC1[CH]CCCC1 + O=[C]O,91.2
C-H,CSC1CCCC[C]1C(=O)O + [H],89.2
C-S,[CH3] + O=C(O)C1CCCCC1[S],73.4
C-S,C[S] + O=C(O)C1[CH]CCCC1,72.8

CSC1CCCCC1C(C)=O:

bond,radicals formed,bond dissociation enthalpy (kcal/mol)
C-H,CSC1CCC[CH]C1C(C)=O + [H],99.8
C-H,CSC1[CH]CCCC1C(C)=O + [H],99.4
C-H,CSC1CC[CH]CC1C(C)=O + [H],99.2
C-H,CSC1C[CH]CCC1C(C)=O + [H],99.1
C-H,[CH2]C(=O)C1CCCCC1SC + [H],96.2
C-H,[CH2]SC1CCCCC1C(C)=O + [H],93.5
C-H,CS[C]1CCCCC1C(C)=O + [H],92.6
C-H,CSC1CCCC[C]1C(C)=O + [H],89.6
C-C,CSC1CCCCC1[C]=O + [CH3],85.2
C-C,CSC1[CH]CCCC1 + C[C]=O,82.6
C-S,[CH3] + CC(=O)C1CCCCC1[S],73.7
C-S,C[S] + CC(=O)C1[CH]CCCC1,73.2